## Computed bond dissociation enthalpies of Cc1nccc(O)n1 (gas phase, 298.15 K, ±1.9 kJ/mol)

bond	radicals formed	bond dissociation enthalpy (kJ/mol)
C-H	[CH2]c1nccc(O)n1 + [H]	388
C-C	[CH3] + Oc1ccn[c]n1	431
O-H	Cc1nccc([O])n1 + [H]	431
C-H	Cc1n[c]cc(O)n1 + [H]	450
C-O	Cc1n[c]ccn1 + [OH]	484
C-H	Cc1nc[c]c(O)n1 + [H]	487